Conformers (computed, isolated molecules, atoms numbered as in the SMILES, hydrogens last, ±0.004 eV):

**CC(C)C[P@H]F**

{"conformer": "1", "shape": "C1-C2-C4-P5 64°; C2-C4-P5-F6 -87°", "energy_above_the_lowest_ev": 0.000}
{"conformer": "2", "shape": "C1-C2-C4-P5 74°; C2-C4-P5-F6 49°", "energy_above_the_lowest_ev": 0.005}
{"conformer": "3", "shape": "C1-C2-C4-P5 59°; C2-C4-P5-F6 -88°", "energy_above_the_lowest_ev": 0.023}
{"conformer": "4", "shape": "C1-C2-C4-P5 -61°; C2-C4-P5-F6 60°", "energy_above_the_lowest_ev": 0.063}
{"conformer": "5", "shape": "C1-C2-C4-P5 -57°; C2-C4-P5-F6 -179°", "energy_above_the_lowest_ev": 0.066}

**O=C(OC(F)(F)F)n1nnc(C(F)(F)F)n1**

{"conformer": "1", "shape": "O1-C2-O3-C4 0°; C2-O3-C4-F5 -61°; O1-C2-N8-N9 180°; N10-C11-C12-F13 120°", "energy_above_the_lowest_ev": 0.000}
{"conformer": "2", "shape": "O1-C2-O3-C4 0°; C2-O3-C4-F5 -61°; O1-C2-N8-N9 0°; N10-C11-C12-F13 -119°", "energy_above_the_lowest_ev": 0.006}